Tautomers (computed, isolated molecules, 298.15 K, ±0.5 kcal/mol)

tautomer A: tautomer B, ΔH (A to B) (kcal/mol), ΔG (A to B) (kcal/mol)
NC(S)C(=O)OCCc1ccccc1: N=C(S)C(O)OCCc1ccccc1, 14.8, 15.0
NC(S)C(=O)OCCc1ccccc1: NC(=S)C(O)OCCc1ccccc1, 4.4, 5.4
NC(S)C(=O)OCCc1ccccc1: NC(S)=C(O)OCCc1ccccc1, 21.3, 21.5
C#CCNC(=O)CC(=O)OO: C#CCNC(O)=CC(=O)OO, 7.2, 8.2
C#CCNC(=O)CC(=O)OO: C#CCNC(=O)C=C(O)OO, 12.7, 12.8
C#CCNC(=O)CC(=O)OO: C#CCN=C(O)C=C(O)OO, 26.8, 27.5
C#CCNC(=O)CC(=O)OO: C#CCN=C(O)CC(=O)OO, 14.6, 15.1
CC(=O)Oc1ccnc(CN)c1: C=C(O)Oc1ccnc(CN)c1, 24.6, 25.1
CN1CCC(C2CC2)CC1=O: CN1CCC(C2CC2)C=C1O, 23.7, 24.3